Conformers (calculated, gas phase, atoms numbered as in the SMILES, hydrogens last, from a machine-learned potential, ±0.4 kJ/mol)

**NC(=O)[C@H](Cl)CCc1ccco1**

conformer,shape,relative energy (kJ/mol)
1,H13-N1-C2-O3 3°; N1-C2-C4-Cl5 10°; C2-C4-C6-C7 -172°; C4-C6-C7-C8 58°; C6-C7-C8-C9 -114°,0.00
2,H13-N1-C2-O3 4°; N1-C2-C4-Cl5 6°; C2-C4-C6-C7 61°; C4-C6-C7-C8 179°; C6-C7-C8-C9 -117°,3.78
3,H13-N1-C2-O3 4°; N1-C2-C4-Cl5 9°; C2-C4-C6-C7 -171°; C4-C6-C7-C8 62°; C6-C7-C8-C9 94°,3.91
4,H13-N1-C2-O3 -162°; N1-C2-C4-Cl5 -59°; C2-C4-C6-C7 -69°; C4-C6-C7-C8 -55°; C6-C7-C8-C9 118°,5.23

**O=C/C(CF)=N/O**

conformer,shape,relative energy (kJ/mol)
1,O1-C2-C3-C4 -2°; C2-C3-C4-F5 -105°; C3-N6-O7-H11 180°,0.00
2,O1-C2-C3-C4 2°; C2-C3-C4-F5 -142°; C3-N6-O7-H11 -12°,12.28
3,O1-C2-C3-C4 -167°; C2-C3-C4-F5 6°; C3-N6-O7-H11 -180°,18.18